# Computed enthalpies of isomers of C12H20O4 (gas phase, 298.15 K, from a machine-learned potential, ±3 kJ/mol)

isomer: relative enthalpy (kJ/mol)
CO[C@@H]1CC[C@@H]2COCC[C@H]2[C@H](C(=O)O)C1: 57.2
COC(=O)[C@@H]1[C@@H](C)CO[C@@H]2CCCC[C@@]12O: 0.0
CC[C@@]12CCCO[C@@H]1C[C@H](CO)[C@@H]2C(=O)O: 18.3